Calculated enthalpies of homolysis of C#CCP(C)C (gas phase, 298.15 K, ±1.8 kJ/mol)

bond  radicals formed                     enthalpy of homolysis (kJ/mol)
C-P   C#C[CH2] + C[P]C                    266.4
C-P   C#CC[P]C + methyl radical, [CH3]    316.2
C-H   C#C[CH]P(C)C + hydrogen atom, [H]   365.0
C-H   C#CCP([CH2])C + hydrogen atom, [H]  412.3
C-C   [C]#C + [CH2]P(C)C                  508.6
C-H   [C]#CCP(C)C + hydrogen atom, [H]    551.5